## Bonds broken and formed, calculated (gas phase, 298.15 K, bond dissociation enthalpies in kJ/mol, from a machine-learned potential, ±2 kJ/mol)

COOC(=O)CSC + hydrogen fluoride (F) -> fluoromethane (CF) + CSCC(=O)OO
Broken: C-O in COOC(=O)CSC 314.9, F-H in hydrogen fluoride (F) 570.3
Formed: C-F in fluoromethane (CF) 461.5, O-H in CSCC(=O)OO 405.5
ΔH = 885.2 - 867.0 = 18.2 kJ/mol

COOC(=O)Cc1ccc(Cl)cc1 + hydrogen sulfide (S) -> O=C(S)Cc1ccc(Cl)cc1 + methyl hydroperoxide (COO)
Broken: C-O in COOC(=O)Cc1ccc(Cl)cc1 325.9, S-H in hydrogen sulfide (S) 380.5
Formed: C-S in O=C(S)Cc1ccc(Cl)cc1 312.0, O-H in methyl hydroperoxide (COO) 357.1
ΔH = 706.4 - 669.1 = 37.3 kJ/mol

COOC(=O)Cc1ccc(F)cc1 + ammonia (N) -> NC(=O)Cc1ccc(F)cc1 + methyl hydroperoxide (COO)
Broken: C-O in COOC(=O)Cc1ccc(F)cc1 325.9, N-H in ammonia (N) 448.6
Formed: C-N in NC(=O)Cc1ccc(F)cc1 413.2, O-H in methyl hydroperoxide (COO) 357.1
ΔH = 774.5 - 770.3 = 4.2 kJ/mol

COOC(=O)Cc1ccncc1 + hydrogen chloride (Cl) -> COOC(=O)CCl + pyridine (c1ccncc1)
Broken: C-C in COOC(=O)Cc1ccncc1 411.0, Cl-H in hydrogen chloride (Cl) 431.1
Formed: C-Cl in COOC(=O)CCl 316.9, C-H in pyridine (c1ccncc1) 468.2
ΔH = 842.1 - 785.1 = 57.0 kJ/mol

COOC(C)=O + hydrogen ([H][H]) -> acetaldehyde (CC=O) + methyl hydroperoxide (COO)
Broken: C-O in COOC(C)=O 324.0, H-H in hydrogen ([H][H]) 435.4
Formed: C-H in acetaldehyde (CC=O) 372.9, O-H in methyl hydroperoxide (COO) 357.1
ΔH = 759.4 - 730.0 = 29.4 kJ/mol

C#CCC(=O)OO[N+](=O)[O-] + methane (C) -> CC#CCC(=O)OO[N+](=O)[O-] + hydrogen ([H][H])
Broken: C-H in C#CCC(=O)OO[N+](=O)[O-] 561.4, C-H in methane (C) 438.0
Formed: C-C in CC#CCC(=O)OO[N+](=O)[O-] 532.4, H-H in hydrogen ([H][H]) 435.4
ΔH = 999.4 - 967.8 = 31.6 kJ/mol

C#CCCC(=O)OO[N+](=O)[O-] + hydrogen ([H][H]) -> CCC(=O)OO[N+](=O)[O-] + acetylene (C#C)
Broken: C-C in C#CCCC(=O)OO[N+](=O)[O-] 522.5, H-H in hydrogen ([H][H]) 435.4
Formed: C-H in CCC(=O)OO[N+](=O)[O-] 428.5, C-H in acetylene (C#C) 557.2
ΔH = 957.9 - 985.7 = -27.8 kJ/mol